## Proton affinities, calculated (gas phase, 298.15 K, from a machine-learned potential, ±0.5 kcal/mol)

### CC(=O)C1COC(c2ccccc2)C1

| ion formed | atom | proton affinity (kcal/mol) |
| --- | --- | --- |
| CC(=O)C1C[OH+]C(c2ccccc2)C1 | O | 210.3 |
| CC(=[OH+])C1COC(c2ccccc2)C1 | O | 209.6 |

### O=C(CF)C1CO1

| ion formed | atom | proton affinity (kcal/mol) |
| --- | --- | --- |
| [OH+]=C(CF)C1CO1 | O | 189.6 |
| O=C(CF)C1C[OH+]1 | O | 187.4 |

### COC(=O)c1cc(SC)on1

| ion formed | atom | proton affinity (kcal/mol) |
| --- | --- | --- |
| COC(=O)c1cc(SC)o[nH+]1 | N | 210.6 |
| COC(=[OH+])c1cc(SC)on1 | O | 202.0 |
| COC(=O)c1cc([SH+]C)on1 | S | 185.0 |
| C[OH+]C(=O)c1cc(SC)on1 | O | 184.1 |

### CC(C)(C)c1cc(CO)ccn1

| ion formed | atom | proton affinity (kcal/mol) |
| --- | --- | --- |
| CC(C)(C)c1cc(CO)cc[nH+]1 | N | 233.2 |
| CC(C)(C)c1cc(C[OH2+])ccn1 | O | 186.1 |

### Nc1ccc(C=CC=C=O)cc1

| ion formed | atom | proton affinity (kcal/mol) |
| --- | --- | --- |
| [NH3+]c1ccc(C=CC=C=O)cc1 | N | 212.8 |

### CCCNS(=O)(=O)Cc1ccccc1

| ion formed | atom | proton affinity (kcal/mol) |
| --- | --- | --- |
| CCCNS(=O)(=[OH+])Cc1ccccc1 | O | 199.7 |

### NC(=O)c1[nH]nnc1NO

| ion formed | atom | proton affinity (kcal/mol) |
| --- | --- | --- |
| NC(=O)c1[nH]n[nH+]c1NO | N | 213.5 |
| NC(=O)c1[nH]nnc1[NH2+]O | N | 203.8 |
| NC(=[OH+])c1[nH]nnc1NO | O | 203.1 |
| NC(=O)c1[nH][nH+]nc1NO | N | 202.8 |

### CC(=O)CC(=S)OCO

| ion formed | atom | proton affinity (kcal/mol) |
| --- | --- | --- |
| CC(=O)CC(=[SH+])OCO | S | 204.2 |
| CC(=[OH+])CC(=S)OCO | O | 199.0 |

### CS(=O)(=O)c1cccnc1CN

| ion formed | atom | proton affinity (kcal/mol) |
| --- | --- | --- |
| CS(=O)(=O)c1cccnc1C[NH3+] | N | 226.7 |
| CS(=O)(=O)c1ccc[nH+]c1CN | N | 226.5 |

### COCC=CC(=O)CC(=O)OC

| ion formed | atom | proton affinity (kcal/mol) |
| --- | --- | --- |
| COCC=CC(=[OH+])CC(=O)OC | O | 218.3 |

### O=C(O)c1nccnc1S

| ion formed | atom | proton affinity (kcal/mol) |
| --- | --- | --- |
| O=C(O)c1[nH+]ccnc1S | N | 208.2 |
| O=C(O)c1ncc[nH+]c1S | N | 205.9 |
| OC(=[OH+])c1nccnc1S | O | 197.9 |
| O=C([OH2+])c1nccnc1S | O | 179.1 |